Calculated heats of reaction (gas phase, 298.15 K, from a machine-learned potential, ±0.03 eV)

reaction: type; ΔH (eV); Gibbs energy of reaction (eV); log10 K
[SiH3]CC=Cc1ccc(Cl)cc1 + C -> C=CC[SiH3] + Cc1ccc(Cl)cc1: exchange of groups with methane; 0.305; 0.179; -3.0
[SiH3]CC=Cc1ccc(Cl)cc1 + Cl -> [SiH3]CC(Cl)Cc1ccc(Cl)cc1: addition of hydrogen chloride to the C=C bond; -0.538; -0.060; 1.0
CC1CCC(C=O)CC1 + CN -> CN=CC1CCC(C)CC1 + O: imine formation with methylamine; -0.209; -0.149; 2.5
CC1CCC(C=O)CC1 + CO -> COC(O)C1CCC(C)CC1: addition of methanol to the carbonyl group; -0.514; 0.039; -0.7